**Computed tautomeric equilibria (gas phase, 298.15 K, ±0.02 eV)**

{"tautomer_a": "CSCC(C)=C(C)O", "tautomer_b": "CSCC(C)C(C)=O", "delta_h_a_to_b_ev": -0.370, "delta_g_a_to_b_ev": -0.383}
{"tautomer_a": "C=C(O)C(C)CSC", "tautomer_b": "CSCC(C)C(C)=O", "delta_h_a_to_b_ev": -0.505, "delta_g_a_to_b_ev": -0.521}
{"tautomer_a": "C#CC=C(O)NC=[N+]([O-])O", "tautomer_b": "C#CCC(=O)NC[N+](=O)[O-]", "delta_h_a_to_b_ev": -1.128, "delta_g_a_to_b_ev": -1.119}
{"tautomer_a": "C#CCC(O)=NC=[N+]([O-])O", "tautomer_b": "C#CCC(=O)NC[N+](=O)[O-]", "delta_h_a_to_b_ev": -0.885, "delta_g_a_to_b_ev": -0.922}
{"tautomer_a": "C#CCC(O)=NC[N+](=O)[O-]", "tautomer_b": "C#CCC(=O)NC[N+](=O)[O-]", "delta_h_a_to_b_ev": -0.709, "delta_g_a_to_b_ev": -0.739}
{"tautomer_a": "C#CCC(=O)NC=[N+]([O-])O", "tautomer_b": "C#CCC(=O)NC[N+](=O)[O-]", "delta_h_a_to_b_ev": -0.435, "delta_g_a_to_b_ev": -0.428}
{"tautomer_a": "COC(S)=CSC", "tautomer_b": "COC(=S)CSC", "delta_h_a_to_b_ev": -0.628, "delta_g_a_to_b_ev": -0.601}
{"tautomer_a": "CC(=O)C=CNCN=C(C)O", "tautomer_b": "CC(=O)CC=NCNC(C)=O", "delta_h_a_to_b_ev": -0.321, "delta_g_a_to_b_ev": -0.352}
{"tautomer_a": "C=C(O)CC=NCNC(=C)O", "tautomer_b": "CC(=O)CC=NCNC(C)=O", "delta_h_a_to_b_ev": -1.487, "delta_g_a_to_b_ev": -1.546}
{"tautomer_a": "C=C(O)C=CNCNC(=C)O", "tautomer_b": "CC(=O)CC=NCNC(C)=O", "delta_h_a_to_b_ev": -1.553, "delta_g_a_to_b_ev": -1.602}
{"tautomer_a": "OC=C1CCCC1", "tautomer_b": "formylcyclopentane (O=CC1CCCC1)", "delta_h_a_to_b_ev": -0.305, "delta_g_a_to_b_ev": -0.313}
{"tautomer_a": "O=C1C=CC=C(C(=O)NCCl)C1", "tautomer_b": "O=C(NCCl)c1cccc(O)c1", "delta_h_a_to_b_ev": -0.805, "delta_g_a_to_b_ev": -0.769}
{"tautomer_a": "O=C1C=CC=C(C(O)=NCCl)C1", "tautomer_b": "O=C(NCCl)c1cccc(O)c1", "delta_h_a_to_b_ev": -1.261, "delta_g_a_to_b_ev": -1.236}
{"tautomer_a": "OC(=NCCl)c1cccc(O)c1", "tautomer_b": "O=C(NCCl)c1cccc(O)c1", "delta_h_a_to_b_ev": -0.524, "delta_g_a_to_b_ev": -0.535}